## Conformers (calculated, gas phase, atoms numbered as in the SMILES, hydrogens last, machine-learned potential, ±0.1 kcal/mol)

### CP(C)CBc1ccc(C#N)cc1

conformer	shape	ΔE (kcal/mol)
1	C1-P2-C4-B5 -79°; P2-C4-B5-C6 101°; C4-B5-C6-C7 7°	0.00
2	C1-P2-C4-B5 -174°; P2-C4-B5-C6 104°; C4-B5-C6-C7 -172°	0.01
3	C1-P2-C4-B5 166°; P2-C4-B5-C6 81°; C4-B5-C6-C7 -3°	0.03
4	C1-P2-C4-B5 50°; P2-C4-B5-C6 96°; C4-B5-C6-C7 5°	0.23
5	C1-P2-C4-B5 61°; P2-C4-B5-C6 -94°; C4-B5-C6-C7 173°	0.25

### O=C/C(CBr)=N/O

conformer	shape	ΔE (kcal/mol)
1	O1-C2-C3-C4 2°; C2-C3-C4-Br5 94°; C3-N6-O7-H11 180°	0.00
2	O1-C2-C3-C4 -178°; C2-C3-C4-Br5 -79°; C3-N6-O7-H11 -179°	5.99

### O=C/C(CBr)=N\O

conformer	shape	ΔE (kcal/mol)
1	O1-C2-C3-C4 11°; C2-C3-C4-Br5 77°; C3-N6-O7-H11 -179°	0.00
2	O1-C2-C3-C4 -180°; C2-C3-C4-Br5 67°; C3-N6-O7-H11 0°; hydrogen bond O7-H···O1 1.72 Å	0.58

### CS[C@@H](C[N+](=O)[O-])c1cc[nH]c1

conformer	shape	ΔE (kcal/mol)
1	C1-S2-C3-C4 -77°; S2-C3-C4-N5 -172°; C3-C4-N5-O6 -129°; S2-C3-C8-C9 63°	0.00
2	C1-S2-C3-C4 177°; S2-C3-C4-N5 -65°; C3-C4-N5-O6 -55°; S2-C3-C8-C9 -56°	0.82
3	C1-S2-C3-C4 -75°; S2-C3-C4-N5 -175°; C3-C4-N5-O6 -130°; S2-C3-C8-C9 -89°	0.92
4	C1-S2-C3-C4 170°; S2-C3-C4-N5 -66°; C3-C4-N5-O6 127°; S2-C3-C8-C9 153°	0.96
5	C1-S2-C3-C4 69°; S2-C3-C4-N5 -179°; C3-C4-N5-O6 -125°; S2-C3-C8-C9 117°	1.37

### O=[N+]([O-])c1ccc(C2=CCC[C@@H]2Cl)cc1

conformer	shape	ΔE (kcal/mol)
1	O1-N2-C4-C5 -179°; C6-C7-C8-C9 167°	0.00
2	O1-N2-C4-C5 -178°; C6-C7-C8-C9 -149°	1.25

### CC(C)(C)[C@@]1(C)CC[C@H]2N[C@H]2O1

conformer	shape	ΔE (kcal/mol)
1	C1-C2-C5-C6 67°	0.00
2	C1-C2-C5-C6 64°	1.57
3	C1-C2-C5-C6 -177°	3.78
4	C1-C2-C5-C6 64°	3.85